Isomers of C10H13NO2, calculated (isolated molecules, 298.15 K, from a machine-learned potential, ±1 kJ/mol):

isomer: enthalpy above the lowest of these (kJ/mol)
C=CO[C@H](/C=C/c1ccco1)CN: 0
C=CO[C@H](/C=C\c1ccco1)CN: 2